Tautomers, calculated (isolated molecules, 298.15 K, ±0.5 kcal/mol)

{"tautomer_a": "O=c1cc(C2CC2)cc[nH]1", "tautomer_b": "Oc1cc(C2CC2)ccn1", "delta_h_a_to_b_kcal_per_mol": -0.5, "delta_g_a_to_b_kcal_per_mol": -0.5}